Tautomers (computed, gas phase, 298.15 K, ±0.9 to 2 kJ/mol)

tautomer A	tautomer B	ΔH (A to B) (kJ/mol)	ΔG (A to B) (kJ/mol)
C=CC(=O)CC=O	C=CC(=O)C=CO	-20.2	-14.8
C=CC(=O)CC=O	C=CC(O)=CC=O	-23.5	-17.2
NCN1CCC(C(F)(F)F)CC1=O	NCN1CCC(C(F)(F)F)C=C1O	87.5	91.2
NC(=O)c1cnns1	N=C(O)c1cnns1	47.1	49.0
O=C(C[SiH3])OO	OOC(O)=C[SiH3]	106.8	103.4
CC(=O)Nc1cc(C(F)(F)F)on1	C=C(O)Nc1cc(C(F)(F)F)on1	101.0	103.1
CC(=O)Nc1cc(C(F)(F)F)on1	CC(O)=Nc1cc(C(F)(F)F)on1	27.0	31.1
CC(=O)Nc1cc(C(F)(F)F)on1	CC(=O)N=c1cc(C(F)(F)F)o[nH]1	71.5	72.2
CC(=O)Nc1cc(C(F)(F)F)on1	C=C(O)N=c1cc(C(F)(F)F)o[nH]1	167.4	172.2
CC=CO	CCC=O (propanal)	-37.3	-35.4
CCc1cc(C(=O)O)cc(F)n1	CC=C1C=C(C(=O)O)C=C(F)N1	98.8	96.0
CCc1cc(C(=O)O)cc(F)n1	C=CC1=CC(=C(O)O)C=C(F)N1	212.8	210.7
CCc1cc(C(=O)O)cc(F)n1	C=CC1=CC(C(=O)O)C=C(F)N1	146.8	146.0
CP(C)C=CS	CP(C)CC=S	2.4	2.9
CC(C(N)=O)C(=O)O	CC(C(=O)O)=C(N)O	24.7	27.6
CC(C(N)=O)C(=O)O	CC(C(=N)O)C(=O)O	54.9	55.7
CC(C(N)=O)C(=O)O	CC(C(=N)O)=C(O)O	97.5	100.8
CC(C(N)=O)C(=O)O	CC(C(N)=O)=C(O)O	32.4	33.4
COCCCCCOC(C)=O	C=C(O)OCCCCCOC	105.8	107.5
CN(C)C(=O)CF	CN(C)C(O)=CF	95.2	100.5
CC(=O)N[SiH2]Cc1ccc(Cl)cc1	C=C(O)N[SiH2]Cc1ccc(Cl)cc1	103.4	104.9
CC(=O)N[SiH2]Cc1ccc(Cl)cc1	CC(O)=N[SiH2]Cc1ccc(Cl)cc1	53.5	55.7